Computed reaction thermochemistry (isolated molecules, 298.15 K, ±3 kJ/mol)

reaction: type | ΔH (kJ/mol) | Gibbs energy of reaction (kJ/mol)
- O=C(O)OCC1CCC1 + CN → CNC(=O)OCC1CCC1 + O: condensation of the acid with methylamine | -36 | -35
- O=C(O)OCC1CCC1 + [H][H] → CCCCCOC(=O)O: opening of the four-membered ring with hydrogen | -143 | -114
- O=C(O)OCC1CCC1 + ClCl → O=C(O)OC(Cl)C1CCC1 + Cl: chlorination of a saturated carbon | -130 | -128
- O=C(O)OCC1CCC1 + ClCl → O=C(O)OCC1CC(Cl)C1 + Cl: chlorination of a saturated carbon | -133 | -131
- O=C(O)OCC1CCC1 + CO → COC(=O)OCC1CCC1 + O: esterification with methanol | -19 | -14
- O=C(O)OCC1CCC1 + O → O=C(O)O + OCC1CCC1: hydrolysis of the C(=O)-O bond | 20 | 16
- O=C(O)OCC1CCC1 + [H][H] → CCC(C)COC(=O)O: opening of the four-membered ring with hydrogen | -148 | -118
- O=C(O)OCC1CCC1 + C → CC1CCC1 + COC(=O)O: exchange of groups with methane | 23 | 14